A relaxed molecule, calculated positions (Å). Atoms in the order of the SMILES, hydrogens last

# N#CC/C(Cc1ccccc1)=N/O

Angles: N1–C2–C3 178°, C2–C3–C4 112°, C3–C4–C5 119°, C3–C4–N12 115°, C5–C4–N12 127°, C4–C5–C6 111°, C5–C6–C7 120°, C5–C6–C11 121°, C7–C6–C11 119°, C6–C7–C8 120°, C7–C8–C9 120°, C8–C9–C10 120°, C9–C10–C11 120°, C6–C11–C10 120°, C4–N12–O13 112°

C4=N12 E: C3 and O13 on opposite sides

N1: at (-1.320, -0.883, -3.390)
C2: at (-0.336, -0.674, -2.820)
C3: at (0.884, -0.386, -2.065)
C4: at (0.810, 0.955, -1.380)
C5: at (-0.373, 1.252, -0.503)
C6: at (-0.515, 0.209, 0.580)
C7: at (0.397, 0.179, 1.637)
C8: at (0.297, -0.792, 2.626)
C9: at (-0.716, -1.747, 2.567)
C10: at (-1.625, -1.722, 1.517)
C11: at (-1.523, -0.751, 0.526)
N12: at (1.811, 1.717, -1.597)
O13: at (1.721, 2.927, -0.899)
H14: at (1.743, -0.404, -2.730)
H15: at (1.005, -1.172, -1.317)
H16: at (-0.260, 2.243, -0.074)
H17: at (-1.268, 1.252, -1.128)
H18: at (1.184, 0.920, 1.681)
H19: at (1.005, -0.804, 3.442)
H20: at (-0.794, -2.500, 3.338)
H21: at (-2.413, -2.460, 1.467)
H22: at (-2.230, -0.738, -0.294)
H23: at (2.517, 3.381, -1.184)